Relaxed molecules, calculated positions (pm). Atoms in the order of the SMILES, hydrogens last

| atom | x (pm) | y (pm) | z (pm) |
| --- | --- | --- | --- |
| C1 | 278.1 | 38.5 | 98.2 |
| C2 | 209.3 | 59.5 | -14.0 |
| C3 | 70.3 | 114.0 | -16.7 |
| S4 | -45.1 | -7.3 | -89.7 |
| C5 | -29.8 | -136.9 | 25.4 |
| C6 | -110.8 | -242.8 | 29.8 |
| S7 | -73.4 | -370.9 | 146.6 |
| C8 | -226.0 | -356.5 | 240.9 |
| O9 | 35.1 | -319.8 | 233.7 |
| P10 | 66.8 | 278.7 | -103.8 |
| C11 | 92.4 | 228.2 | -278.5 |
| C12 | -113.5 | 313.0 | -107.3 |
| H13 | 378.4 | -1.2 | 95.7 |
| H14 | 235.4 | 60.6 | 195.2 |
| H15 | 253.0 | 34.5 | -110.0 |
| H16 | 36.6 | 134.4 | 85.2 |
| H17 | 52.9 | -131.6 | 95.6 |
| H18 | -194.0 | -260.1 | -37.3 |
| H19 | -221.2 | -430.2 | 320.5 |
| H20 | -310.6 | -377.0 | 175.6 |
| H21 | -231.1 | -255.7 | 281.6 |
| H22 | 21.0 | 153.4 | -312.7 |
| H23 | 193.5 | 189.8 | -291.6 |
| H24 | 82.8 | 317.2 | -340.6 |
| H25 | -171.4 | 234.7 | -155.9 |
| H26 | -128.7 | 406.9 | -160.5 |
| H27 | -149.8 | 326.1 | -5.4 |

Bonds of each atom but hydrogen, with their lengths:
C1: C2 133.3, H13 107.9, H14 108.3
C2: C1 133.3, C3 149.3, H15 108.4
C3: C2 149.3, S4 182.6, P10 186.3, H16 109.2
S4: C3 182.6, C5 174.0
C5: S4 174.0, C6 133.4, H17 108.6
C6: C5 133.4, S7 177.3, H18 108.3
S7: C6 177.3, C8 180.0, O9 148.2
C8: S7 180.0, H19 108.6, H20 108.8, H21 108.8
O9: S7 148.2
P10: C3 186.3, C11 183.6, C12 183.6
C11: P10 183.6, H22 108.9, H23 108.9, H24 108.9
C12: P10 183.6, H25 108.8, H26 109.0, H27 109.0

Double bonds: C1=C2, C5=C6, S7=O9

SMILES: C=C[C@H](S/C=C/[S@](C)=O)P(C)C

---

| atom | x (pm) | y (pm) | z (pm) |
| --- | --- | --- | --- |
| C1 | 204.3 | -187.0 | -28.9 |
| O2 | 131.9 | -86.1 | 42.8 |
| C3 | 53.2 | -10.0 | -33.6 |
| O4 | 42.1 | -22.0 | -153.3 |
| C5 | -20.7 | 90.9 | 46.3 |
| N6 | -71.9 | 207.0 | -27.0 |
| C7 | -165.7 | 104.4 | 14.0 |
| S8 | -282.4 | 159.4 | 136.9 |
| H9 | 265.4 | -236.9 | 45.2 |
| H10 | 266.1 | -141.3 | -105.7 |
| H11 | 135.2 | -256.7 | -75.4 |
| H12 | 12.9 | 109.4 | 147.2 |
| H13 | -50.6 | 193.4 | -125.5 |
| H14 | -204.3 | 38.5 | -62.6 |
| H15 | -315.5 | 37.1 | 179.6 |

Bonds of each atom but hydrogen, with their lengths:
C1: O2 143.4, H9 108.2, H10 108.7, H11 108.6
O2: C1 143.4, C3 133.5
C3: O2 133.5, O4 120.8, C5 148.4
O4: C3 120.8
C5: C3 148.4, N6 146.5, C7 149.2, H12 107.9
N6: C5 146.5, C7 144.9, H13 101.7
C7: C5 149.2, N6 144.9, S8 178.2, H14 108.2
S8: C7 178.2, H15 133.7

Double bond: C3=O4

SMILES: COC(=O)[C@H]1N[C@@H]1S

---

| atom | x (pm) | y (pm) | z (pm) |
| --- | --- | --- | --- |
| N1 | -158.2 | -266.1 | -129.1 |
| C2 | -160.5 | -153.5 | -155.1 |
| C3 | -161.3 | -13.3 | -189.6 |
| N4 | -221.5 | 76.9 | -90.7 |
| C5 | -77.4 | 84.4 | -113.0 |
| C6 | 12.4 | 42.6 | -2.5 |
| C7 | -36.4 | -24.4 | 109.5 |
| C8 | 50.0 | -65.1 | 210.4 |
| C9 | 184.9 | -37.5 | 197.3 |
| F10 | 268.6 | -76.3 | 294.7 |
| C11 | 236.5 | 29.1 | 87.8 |
| C12 | 148.9 | 68.9 | -12.4 |
| H13 | -177.2 | 6.5 | -294.7 |
| H14 | -269.6 | 152.2 | -138.2 |
| H15 | -40.6 | 166.8 | -173.0 |
| H16 | -142.4 | -44.0 | 117.6 |
| H17 | 14.2 | -117.1 | 297.9 |
| H18 | 342.5 | 48.9 | 81.9 |
| H19 | 187.3 | 121.4 | -98.8 |

Bonds of each atom but hydrogen, with their lengths:
N1: C2 115.6
C2: N1 115.6, C3 144.4
C3: C2 144.4, N4 146.8, C5 149.8, H13 108.1
N4: C3 146.8, C5 146.0, H14 101.2
C5: C3 149.8, N4 146.0, C6 148.4, H15 108.4
C6: C5 148.4, C7 139.3, C12 139.4
C7: C6 139.3, C8 138.9, H16 108.1
C8: C7 138.9, C9 138.3, H17 107.9
C9: C8 138.3, F10 134.2, C11 138.2
F10: C9 134.2
C11: C9 138.2, C12 138.9, H18 108.0
C12: C6 139.4, C11 138.9, H19 108.1

Triple bond: N1#C2
Aromatic bonds: C6:C7, C6:C12, C7:C8, C8:C9, C9:C11, C11:C12

SMILES: N#C[C@H]1N[C@H]1c1ccc(F)cc1

---

| atom | x (pm) | y (pm) | z (pm) |
| --- | --- | --- | --- |
| O1 | 277.4 | 146.6 | 210.9 |
| C2 | 299.7 | 54.7 | 135.7 |
| C3 | 202.1 | 2.7 | 33.9 |
| C4 | 65.8 | 71.2 | 38.1 |
| C5 | -11.6 | 34.2 | 163.9 |
| O6 | -27.1 | -109.1 | 165.1 |
| C7 | -101.4 | -157.4 | 265.2 |
| F8 | -104.6 | -289.2 | 254.7 |
| F9 | -52.2 | -126.0 | 385.6 |
| F10 | -227.2 | -112.2 | 262.3 |
| C11 | -14.8 | 46.7 | -87.3 |
| C12 | -35.2 | -81.8 | -137.9 |
| C13 | -110.8 | -102.4 | -252.6 |
| C14 | -166.6 | 6.8 | -317.7 |
| Cl15 | -260.4 | -18.6 | -460.9 |
| C16 | -148.1 | 135.6 | -269.7 |
| C17 | -72.3 | 154.3 | -154.7 |
| H18 | 397.5 | 3.6 | 137.6 |
| H19 | 248.5 | 16.3 | -64.3 |
| H20 | 193.5 | -105.3 | 47.7 |
| H21 | 83.1 | 178.7 | 46.7 |
| H22 | -110.0 | 80.7 | 162.6 |
| H23 | 43.0 | 64.9 | 252.8 |
| H24 | 7.2 | -167.3 | -87.1 |
| H25 | -126.6 | -202.0 | -291.2 |
| H26 | -191.9 | 219.5 | -321.8 |
| H27 | -57.1 | 254.8 | -117.5 |

Bonds of each atom but hydrogen, with their lengths:
O1: C2 120.8
C2: O1 120.8, C3 150.3, H18 110.4
C3: C2 150.3, C4 152.6, H19 109.5, H20 109.2
C4: C3 152.6, C5 152.3, C11 151.1, H21 109.2
C5: C4 152.3, O6 144.1, H22 108.8, H23 108.8
O6: C5 144.1, C7 133.7
C7: O6 133.7, F8 132.3, F9 133.8, F10 133.7
F8: C7 132.3
F9: C7 133.8
F10: C7 133.7
C11: C4 151.1, C12 139.6, C17 139.4
C12: C11 139.6, C13 138.9, H24 108.1
C13: C12 138.9, C14 138.8, H25 108.0
C14: C13 138.8, Cl15 173.1, C16 138.7
Cl15: C14 173.1
C16: C14 138.7, C17 139.0, H26 108.0
C17: C11 139.4, C16 139.0, H27 108.2

Double bond: O1=C2
Aromatic bonds: C11:C12, C11:C17, C12:C13, C13:C14, C14:C16, C16:C17

SMILES: O=CC[C@H](COC(F)(F)F)c1ccc(Cl)cc1